## Electron affinities of radicals (calculated, isolated molecules, 298.15 K, ±2 kJ/mol)

radical,anion,electron affinity (kJ/mol)
[NH]C(=O)c1nccc(N)n1,[NH-]C(=O)c1nccc(N)n1,266
[NH]c1ccnc(C(N)=O)n1,[NH-]c1ccnc(C(N)=O)n1,292